Bond dissociation enthalpy by substituent, computed (isolated molecules, 298.15 K, machine-learned potential, ±2 kJ/mol)

| substituent | molecule | product | bond dissociation enthalpy (kJ/mol) |
| --- | --- | --- | --- |
| methyl | CCS(=O)(=O)NCC#N | CCS(=O)(=O)[N]CC#N + [H] | 428 |
| ethyl | CCCS(=O)(=O)NCC#N | CCCS(=O)(=O)[N]CC#N + [H] | 432 |
| phenyl | N#CCNS(=O)(=O)Cc1ccccc1 | N#CC[N]S(=O)(=O)Cc1ccccc1 + [H] | 434 |
| vinyl | C=CCS(=O)(=O)NCC#N | C=CCS(=O)(=O)[N]CC#N + [H] | 436 |
| fluoro | N#CCNS(=O)(=O)CF | N#CC[N]S(=O)(=O)CF + [H] | 437 |
| hydroxymethyl | N#CCNS(=O)(=O)CCO | N#CC[N]S(=O)(=O)CCO + [H] | 438 |
| dimethylamino | CN(C)CS(=O)(=O)NCC#N | CN(C)CS(=O)(=O)[N]CC#N + [H] | 438 |
| benzyl | N#CCNS(=O)(=O)CCc1ccccc1 | N#CC[N]S(=O)(=O)CCc1ccccc1 + [H] | 439 |
| formyl | N#CCNS(=O)(=O)CC=O | N#CC[N]S(=O)(=O)CC=O + [H] | 442 |
| methoxycarbonyl | COC(=O)CS(=O)(=O)NCC#N | COC(=O)CS(=O)(=O)[N]CC#N + [H] | 448 |
| nitro | N#CCNS(=O)(=O)C[N+](=O)[O-] | N#CC[N]S(=O)(=O)C[N+](=O)[O-] + [H] | 450 |
| acetamido | CC(=O)NCS(=O)(=O)NCC#N | CC(=O)NCS(=O)(=O)[N]CC#N + [H] | 451 |